**Electron affinities of radicals, computed (gas phase, 298.15 K, ±0.6 kcal/mol)**

radical                     anion                        electron affinity (kcal/mol)
COc1ccc([CH]C(=O)C2CO2)cc1  COc1ccc([CH-]C(=O)C2CO2)cc1  48.1
COc1ccc(CC(=O)[C]2CO2)cc1   COc1ccc(CC(=O)[C-]2CO2)cc1   37.7